A distorted molecule, calculated positions (Å) and forces (eV/Å, ±0.009). Atoms in the order of the SMILES, hydrogens last

C[S@](=O)[C@H]1CC[C@@H]1c1ccncc1

Energy above the relaxed shape: 0.148 eV

Positions:
C1 -1.806 -2.597 -1.881
S2 -1.940 -1.386 -0.560
O3 -3.001 -0.430 -0.966
C4 -0.370 -0.567 -0.898
C5 -0.221 0.185 -2.235
C6 0.453 1.330 -1.449
C7 -0.194 0.782 -0.154
C8 0.544 0.782 1.145
C9 1.892 0.435 1.232
C10 2.512 0.418 2.473
N11 1.893 0.713 3.619
C12 0.603 1.044 3.532
C13 -0.104 1.094 2.336
H14 -1.701 -2.070 -2.827
H15 -2.724 -3.178 -1.875
H16 -0.951 -3.245 -1.692
H17 0.438 -1.268 -0.687
H18 -1.125 0.455 -2.574
H19 0.348 -0.301 -3.023
H20 0.201 2.350 -1.725
H21 1.536 1.218 -1.432
H22 -1.182 1.229 -0.029
H23 2.462 0.179 0.348
H24 3.558 0.151 2.554
H25 0.110 1.283 4.465
H26 -1.150 1.370 2.336

Forces:
C1 0.022 -0.011 0.006
S2 0.024 -0.036 0.005
O3 -0.006 0.034 -0.010
C4 0.028 -0.028 0.022
C5 3.172 -0.984 1.170
C6 0.079 0.013 0.001
C7 -0.028 -0.011 0.001
C8 0.025 0.006 0.009
C9 -0.025 -0.004 -0.029
C10 0.007 -0.009 0.029
N11 -0.011 0.005 0.005
C12 0.027 0.009 -0.013
C13 -0.017 -0.006 0.002
H14 -0.003 -0.003 -0.002
H15 -0.004 0.003 0.002
H16 -0.012 0.010 -0.002
H17 0.009 -0.006 0.015
H18 -3.331 1.029 -1.274
H19 0.052 -0.007 0.035
H20 -0.006 -0.009 0.001
H21 -0.015 0.008 0.013
H22 0.016 -0.009 0.001
H23 0.003 -0.001 -0.002
H24 -0.002 0.005 -0.004
H25 -0.007 0.001 0.014
H26 0.008 -0.001 0.002